# Calculated vibrations (gas phase, harmonic)

## CP(C)[C@H]1C(=O)OC[C@H]1Br, C6H10BrO2P

Harmonic vibrations (cm^-1): 38, 76, 123, 155, 182, 200, 227, 233, 252, 273, 291, 323, 492, 524, 646, 684, 689, 727, 747, 804, 837, 869, 894, 937, 972, 980, 1030, 1075, 1121, 1158, 1195, 1222, 1246, 1279, 1322, 1336, 1341, 1397, 1465, 1469, 1480, 1482, 1530, 1832, 3028, 3036, 3085, 3099, 3115, 3119, 3122, 3128, 3138, 3152
Zero-point energy: 97.5 kcal/mol
Entropy at 298.15 K (vibrations below 60 cm^-1 counted as 60): 443.9 J/(mol K)
Rotational constants (GHz): 1.231, 0.608, 0.480

## CP(C)[C@H]1C(=O)OC[C@@H]1Br, C6H10BrO2P

Harmonic vibrations (cm^-1): 44, 68, 125, 154, 163, 196, 205, 223, 251, 271, 326, 338, 504, 590, 651, 686, 690, 726, 748, 801, 838, 874, 897, 934, 954, 978, 1021, 1059, 1104, 1158, 1190, 1224, 1233, 1272, 1304, 1322, 1338, 1400, 1464, 1470, 1480, 1484, 1520, 1835, 3031, 3036, 3057, 3117, 3119, 3129, 3131, 3134, 3142, 3151
Zero-point energy: 97.4 kcal/mol
Entropy at 298.15 K (vibrations below 60 cm^-1 counted as 60): 445.7 J/(mol K)
Rotational constants (GHz): 1.425, 0.489, 0.457

## CP(C)[C@H]1C(=O)OC[C@H]1C#N, C7H10NO2P

Harmonic vibrations (cm^-1): 60, 71, 122, 159, 161, 193, 201, 220, 230, 253, 281, 307, 446, 500, 552, 567, 675, 693, 697, 731, 780, 836, 856, 910, 915, 926, 978, 1038, 1048, 1086, 1107, 1154, 1192, 1229, 1276, 1314, 1324, 1340, 1347, 1411, 1462, 1467, 1474, 1486, 1526, 1845, 2295, 3030, 3036, 3065, 3080, 3093, 3116, 3121, 3146, 3150, 3156
Zero-point energy: 102.6 kcal/mol
Entropy at 298.15 K (vibrations below 60 cm^-1 counted as 60): 446.7 J/(mol K)
Rotational constants (GHz): 1.156, 1.036, 0.609